Computed enthalpies of isomers (isolated molecules, 298.15 K)

C7H11NO3 (±0.9 kJ/mol)

{"isomer": "COC(=O)N[C@@H]1CC[C@@H]1C=O", "relative_enthalpy_kj_per_mol": 0}
{"isomer": "COC(=O)N[C@@H]1CC[C@H]1C=O", "relative_enthalpy_kj_per_mol": 0}

C6H10O2S (±0.8 kJ/mol)

{"isomer": "CCCOC(=O)/C=C\\S", "relative_enthalpy_kj_per_mol": 0}
{"isomer": "CCCOC(=O)/C=C/S", "relative_enthalpy_kj_per_mol": 7}

C7H11BO2 (±1.9 kJ/mol)

{"isomer": "C[C@H]1C=C[C@@H](B(O)O)C=C1", "relative_enthalpy_kj_per_mol": 0}
{"isomer": "C=C(/C=C/B(O)O)C1CC1", "relative_enthalpy_kj_per_mol": 97}
{"isomer": "C=C/C=C(/B(O)O)C1CC1", "relative_enthalpy_kj_per_mol": 102}
{"isomer": "OB(O)CC#CC1CCC1", "relative_enthalpy_kj_per_mol": 142}
{"isomer": "C#CC[C@@H]1CC[C@H]1B(O)O", "relative_enthalpy_kj_per_mol": 157}
{"isomer": "COCBCc1ccco1", "relative_enthalpy_kj_per_mol": 401}

C9H14O3 (±0.9 kJ/mol)

{"isomer": "CC(=O)O[C@H]1CC[C@H](C=O)CC1", "relative_enthalpy_kj_per_mol": 0}
{"isomer": "CC(=O)O[C@H]1CC[C@@H](C=O)CC1", "relative_enthalpy_kj_per_mol": 1}

C4H5N3O3 (±0.8 kJ/mol)

{"isomer": "OC/C(=N/O)c1conn1", "relative_enthalpy_kj_per_mol": 0}
{"isomer": "OC/C(=N\\O)c1conn1", "relative_enthalpy_kj_per_mol": 13}

C11H20N4O2S (±3 kJ/mol)

{"isomer": "CCO[C@@]12NCN[C@@]13[C@H](S)CC[C@H]3[C@@H](C(N)=O)N2", "relative_enthalpy_kj_per_mol": 0}
{"isomer": "CN(CN)c1c(C(C)(C)C)cncc1S(N)(=O)=O", "relative_enthalpy_kj_per_mol": 114}
{"isomer": "C[C@@H](N)CCC(C)(C)c1nncnc1S(C)(=O)=O", "relative_enthalpy_kj_per_mol": 203}